Bonds broken and formed (calculated, isolated molecules, 298.15 K, bond dissociation enthalpies in kcal/mol, ±0.5 kcal/mol):

O=C1CCC1C1CCC1 + CCl -> C + O=C1CCC1C1(Cl)CCC1
Broken: H-C in O=C1CCC1C1CCC1 97.0, C-Cl in CCl 83.6
Formed: H-C in C 104.7, C-Cl in O=C1CCC1C1(Cl)CCC1 85.3
ΔH = 180.6 - 190.0 = -9.4 kcal/mol